Vibrations, computed (gas phase, harmonic)

**COC(=O)c1cnc([Si](C)(C)C)o1, C8H13NO3Si**

Frequencies (harmonic, cm-1): 7, 45, 66, 85, 110, 135, 141, 154, 157, 168, 176, 183, 200, 216, 267, 307, 334, 361, 469, 507, 622, 643, 685, 694, 714, 721, 778, 779, 788, 812, 872, 872, 875, 887, 947, 982, 1028, 1131, 1161, 1185, 1186, 1228, 1292, 1294, 1300, 1307, 1377, 1454, 1458, 1460, 1466, 1469, 1477, 1479, 1497, 1498, 1509, 1602, 1799, 3031, 3032, 3036, 3067, 3114, 3116, 3120, 3121, 3122, 3128, 3150, 3183, 3283
Zero-point energy: 532 kJ/mol
Entropy at 298.15 K (vibrations below 60 cm^-1 counted as 60): 531.7 J/(mol K)
Rotational constants (GHz): 1.720, 0.324, 0.299

**C[C@]1(S)C[C@H]2CCCN[C@H]2N[C@H](S)[C@H]1O, C10H20N2OS2**

Frequencies (harmonic, cm-1): 39, 93, 98, 109, 187, 193, 205, 222, 245, 251, 263, 272, 288, 320, 336, 351, 369, 386, 432, 451, 471, 481, 507, 556, 608, 628, 636, 666, 692, 754, 804, 807, 857, 872, 886, 898, 931, 937, 951, 974, 979, 1042, 1056, 1065, 1098, 1111, 1123, 1144, 1149, 1163, 1172, 1199, 1208, 1239, 1258, 1261, 1281, 1294, 1302, 1318, 1333, 1355, 1360, 1370, 1375, 1385, 1392, 1397, 1406, 1410, 1428, 1478, 1486, 1492, 1494, 1497, 1504, 1508, 1512, 2687, 2707, 2932, 2978, 3016, 3022, 3026, 3032, 3041, 3047, 3082, 3082, 3084, 3091, 3105, 3109, 3147, 3503, 3540, 3750
Zero-point energy: 793 kJ/mol
Entropy at 298.15 K (vibrations below 60 cm^-1 counted as 60): 509.3 J/(mol K)
Rotational constants (GHz): 0.642, 0.391, 0.291